Calculated reaction enthalpies from bond strengths (isolated molecules, 298.15 K, bond dissociation enthalpies in kcal/mol, ±0.6 kcal/mol)

CC(=O)Oc1cc(P(C)C)no1 + Cl -> CC(=O)Oc1cc(P(C)CCl)no1 + [H][H]: ΔH 17.9 kcal/mol
  broken: C-H in CC(=O)Oc1cc(P(C)C)no1 98.4, Cl-H in Cl 103.0
  formed: C-Cl in CC(=O)Oc1cc(P(C)CCl)no1 79.4, H-H in [H][H] 104.1